Bond strengths (computed, gas phase, 298.15 K, machine-learned potential, ±0.5 kcal/mol)

CS(=O)C1CCC=C1S

| bond | radicals formed | bond dissociation enthalpy (kcal/mol) |
| --- | --- | --- |
| C-S | [CH3] + O=[S]C1CCC=C1S | 56.1 |
| C-S | C[S]=O + SC1=CCC[CH]1 | 42.7 |
| C-S | CS(=O)C1[C]=CCC1 + [SH] | 92.7 |
| C-H | [CH2]S(=O)C1CCC=C1S + [H] | 101.9 |
| C-H | CS(=O)[C]1CCC=C1S + [H] | 86.7 |
| C-H | CS(=O)C1[CH]CC=C1S + [H] | 95.5 |
| C-H | CS(=O)C1C[CH]C=C1S + [H] | 81.5 |
| C-H | CS(=O)C1CC[C]=C1S + [H] | 114.9 |
| S-H | CS(=O)C1CCC=C1[S] + [H] | 80.5 |

CC#CC=C=CCC(F)(F)F

| bond | radicals formed | bond dissociation enthalpy (kcal/mol) |
| --- | --- | --- |
| C-C | [CH3] + [C]#CC=C=CCC(F)(F)F | 124.0 |
| C-C | [C]#CC + [CH]=C=CCC(F)(F)F | 115.0 |
| C-C | [CH]=C=CC#CC + [CH2]C(F)(F)F | 76.5 |
| C-C | [CH2]C=C=CC#CC + F[C](F)F | 88.2 |
| C-F | CC#CC=C=CC[C](F)F + [F] | 127.5 |
| C-H | [CH2]C#CC=C=CCC(F)(F)F + [H] | 88.3 |
| C-H | CC#C[C]=C=CCC(F)(F)F + [H] | 82.2 |
| C-H | CC#CC=C=[C]CC(F)(F)F + [H] | 84.2 |
| C-H | CC#CC=C=C[CH]C(F)(F)F + [H] | 91.4 |

Cc1ccc(-c2ccc(C3CC3)o2)cc1

| bond | radicals formed | bond dissociation enthalpy (kcal/mol) |
| --- | --- | --- |
| C-C | [CH3] + [c]1ccc(-c2ccc(C3CC3)o2)cc1 | 103.5 |
| C-C | Cc1cc[c]cc1 + [c]1ccc(C2CC2)o1 | 128.3 |
| C-C | Cc1ccc(-c2cc[c]o2)cc1 + [CH]1CC1 | 122.1 |
| C-H | [CH2]c1ccc(-c2ccc(C3CC3)o2)cc1 + [H] | 87.6 |
| C-H | Cc1[c]cc(-c2ccc(C3CC3)o2)cc1 + [H] | 112.5 |
| C-H | Cc1c[c]c(-c2ccc(C3CC3)o2)cc1 + [H] | 112.6 |
| C-H | Cc1ccc(-c2[c]cc(C3CC3)o2)cc1 + [H] | 119.3 |
| C-H | Cc1ccc(-c2c[c]c(C3CC3)o2)cc1 + [H] | 120.0 |
| C-H | Cc1ccc(-c2ccc([C]3CC3)o2)cc1 + [H] | 94.5 |
| C-H | Cc1ccc(-c2ccc(C3[CH]C3)o2)cc1 + [H] | 109.4 |

COCCCCCSC

| bond | radicals formed | bond dissociation enthalpy (kcal/mol) |
| --- | --- | --- |
| C-O | [CH3] + CSCCCCC[O] | 83.5 |
| C-O | C[O] + [CH2]CCCCSC | 86.1 |
| C-C | [CH2]OC + [CH2]CCCSC | 86.6 |
| C-C | [CH2]COC + [CH2]CCSC | 89.9 |
| C-C | [CH2]CCOC + [CH2]CSC | 88.3 |
| C-C | [CH2]CCCOC + [CH2]SC | 81.5 |
| C-S | [CH2]CCCCOC + C[S] | 72.8 |
| C-S | COCCCCC[S] + [CH3] | 73.0 |
| C-H | [CH2]OCCCCCSC + [H] | 96.1 |
| C-H | CO[CH]CCCCSC + [H] | 95.1 |
| C-H | COC[CH]CCCSC + [H] | 100.1 |
| C-H | COCC[CH]CCSC + [H] | 99.2 |
| C-H | COCCC[CH]CSC + [H] | 97.5 |
| C-H | COCCCC[CH]SC + [H] | 93.3 |
| C-H | [CH2]SCCCCCOC + [H] | 93.1 |